# Tautomers (calculated, isolated molecules, 298.15 K, ±0.014 eV)

tautomer A	tautomer B	ΔH (A to B) (eV)	ΔG (A to B) (eV)
COc1nc(=N)[nH]s1	COc1nc(N)ns1	-0.795	-0.789
COc1ncn[nH]1	COc1nc[nH]n1	0.057	0.067
COc1nnc[nH]1	COc1nc[nH]n1	-0.223	-0.213
COc1nnc[nH]1	COc1ncn[nH]1	-0.281	-0.280
COc1nc[nH]n1	COc1ncn[nH]1	-0.057	-0.067
C=C1N=C(OC)NN1	COc1nnc(C)[nH]1	-1.045	-1.068
C=C1NN=C(OC)N1	COc1nnc(C)[nH]1	-0.957	-0.970